Tautomeric equilibria, computed (isolated molecules, 298.15 K, ±2 kJ/mol):

tautomer A	tautomer B	ΔH (A to B) (kJ/mol)	ΔG (A to B) (kJ/mol)
CC(O)=NCC(C)CC(C)C	CC(=O)NCC(C)CC(C)C	-56	-56
C=C(O)NCC(C)CC(C)C	CC(=O)NCC(C)CC(C)C	-106	-108